Computed enthalpies of isomers (gas phase, 298.15 K, ±0.2 kcal/mol)

C13H18OS:

isomer,relative enthalpy (kcal/mol)
C=C[C@@H](S/C=C\c1ccco1)C(C)(C)C,0.0
C=C[C@@H](S/C=C/c1ccco1)C(C)(C)C,0.3

C10H9N3O:

isomer,relative enthalpy (kcal/mol)
N#Cc1ccc(/C=N/C(=O)CN)cc1,0.0
N#Cc1ccc(/C=N\C(=O)CN)cc1,3.5